Bond dissociation enthalpies (computed, gas phase, 298.15 K, ±2 kJ/mol):

**NCc1ccc(-c2cccs2)s1**

| bond | radicals formed | bond dissociation enthalpy (kJ/mol) |
| --- | --- | --- |
| C-N | [NH2] (amino radical) + [CH2]c1ccc(-c2cccs2)s1 | 285.1 |
| C-C | [CH2]N + [c]1ccc(-c2cccs2)s1 | 420.1 |
| C-C | NCc1cc[c]s1 + [c]1cccs1 | 536.1 |
| N-H | [NH]Cc1ccc(-c2cccs2)s1 + [H] (hydrogen atom) | 422.8 |
| C-H | N[CH]c1ccc(-c2cccs2)s1 + [H] (hydrogen atom) | 320.8 |
| C-H | NCc1[c]cc(-c2cccs2)s1 + [H] (hydrogen atom) | 482.6 |
| C-H | NCc1c[c]c(-c2cccs2)s1 + [H] (hydrogen atom) | 482.6 |
| C-H | NCc1ccc(-c2[c]ccs2)s1 + [H] (hydrogen atom) | 483.6 |
| C-H | NCc1ccc(-c2c[c]cs2)s1 + [H] (hydrogen atom) | 483.5 |
| C-H | NCc1ccc(-c2cc[c]s2)s1 + [H] (hydrogen atom) | 492.5 |

**NCc1ccc(C2CC2)s1**

| bond | radicals formed | bond dissociation enthalpy (kJ/mol) |
| --- | --- | --- |
| C-N | [NH2] (amino radical) + [CH2]c1ccc(C2CC2)s1 | 293.6 |
| C-C | [CH2]N + [c]1ccc(C2CC2)s1 | 418.4 |
| C-C | NCc1cc[c]s1 + [CH]1CC1 | 488.6 |
| N-H | [NH]Cc1ccc(C2CC2)s1 + [H] (hydrogen atom) | 422.1 |
| C-H | N[CH]c1ccc(C2CC2)s1 + [H] (hydrogen atom) | 327.7 |
| C-H | NCc1[c]cc(C2CC2)s1 + [H] (hydrogen atom) | 480.9 |
| C-H | NCc1c[c]c(C2CC2)s1 + [H] (hydrogen atom) | 481.2 |
| C-H | NCc1ccc([C]2CC2)s1 + [H] (hydrogen atom) | 395.0 |
| C-H | NCc1ccc(C2[CH]C2)s1 + [H] (hydrogen atom) | 453.9 |

**NCc1ccc(CC(=O)O)s1**

| bond | radicals formed | bond dissociation enthalpy (kJ/mol) |
| --- | --- | --- |
| C-N | [NH2] (amino radical) + [CH2]c1ccc(CC(=O)O)s1 | 295.6 |
| C-C | [CH2]N + O=C(O)Cc1cc[c]s1 | 420.9 |
| C-C | NCc1cc[c]s1 + [CH2]C(=O)O | 426.9 |
| C-C | [CH2]c1ccc(CN)s1 + O=[C]O | 317.4 |
| C-O | NCc1ccc(C[C]=O)s1 + [OH] (hydroxyl radical) | 455.6 |
| N-H | [NH]Cc1ccc(CC(=O)O)s1 + [H] (hydrogen atom) | 422.6 |
| C-H | N[CH]c1ccc(CC(=O)O)s1 + [H] (hydrogen atom) | 333.0 |
| C-H | NCc1[c]cc(CC(=O)O)s1 + [H] (hydrogen atom) | 482.6 |
| C-H | NCc1c[c]c(CC(=O)O)s1 + [H] (hydrogen atom) | 482.0 |
| C-H | NCc1ccc([CH]C(=O)O)s1 + [H] (hydrogen atom) | 326.9 |
| O-H | NCc1ccc(CC([O])=O)s1 + [H] (hydrogen atom) | 456.7 |

**NCc1ccc(N)s1**

| bond | radicals formed | bond dissociation enthalpy (kJ/mol) |
| --- | --- | --- |
| C-N | [NH2] (amino radical) + [CH2]c1ccc(N)s1 | 288.7 |
| C-C | [CH2]N + Nc1cc[c]s1 | 420.0 |
| C-N | NCc1cc[c]s1 + [NH2] (amino radical) | 436.7 |
| N-H | [NH]Cc1ccc(N)s1 + [H] (hydrogen atom) | 421.4 |
| C-H | N[CH]c1ccc(N)s1 + [H] (hydrogen atom) | 332.2 |
| C-H | NCc1[c]cc(N)s1 + [H] (hydrogen atom) | 480.2 |
| C-H | NCc1c[c]c(N)s1 + [H] (hydrogen atom) | 484.3 |
| N-H | [NH]c1ccc(CN)s1 + [H] (hydrogen atom) | 335.1 |

**NCc1ccc(Oc2ccccc2)s1**

| bond | radicals formed | bond dissociation enthalpy (kJ/mol) |
| --- | --- | --- |
| C-N | [NH2] (amino radical) + [CH2]c1ccc(Oc2ccccc2)s1 | 294.3 |
| C-C | [CH2]N + [c]1ccc(Oc2ccccc2)s1 | 419.0 |
| C-O | NCc1cc[c]s1 + [O]c1ccccc1 (phenoxy radical) | 340.6 |
| C-O | NCc1ccc([O])s1 + [c]1ccccc1 (phenyl radical) | 269.5 |
| N-H | [NH]Cc1ccc(Oc2ccccc2)s1 + [H] (hydrogen atom) | 423.2 |
| C-H | N[CH]c1ccc(Oc2ccccc2)s1 + [H] (hydrogen atom) | 332.8 |
| C-H | NCc1[c]cc(Oc2ccccc2)s1 + [H] (hydrogen atom) | 482.0 |
| C-H | NCc1c[c]c(Oc2ccccc2)s1 + [H] (hydrogen atom) | 488.9 |
| C-H | NCc1ccc(Oc2[c]cccc2)s1 + [H] (hydrogen atom) | 476.0 |
| C-H | NCc1ccc(Oc2c[c]ccc2)s1 + [H] (hydrogen atom) | 470.7 |
| C-H | NCc1ccc(Oc2cc[c]cc2)s1 + [H] (hydrogen atom) | 475.2 |

**Nc1ccc(-c2ccc(C3CC3)s2)cc1**

| bond | radicals formed | bond dissociation enthalpy (kJ/mol) |
| --- | --- | --- |
| C-N | [NH2] (amino radical) + [c]1ccc(-c2ccc(C3CC3)s2)cc1 | 437.0 |
| C-C | Nc1cc[c]cc1 + [c]1ccc(C2CC2)s1 | 519.5 |
| C-C | Nc1ccc(-c2cc[c]s2)cc1 + [CH]1CC1 | 489.6 |
| N-H | [NH]c1ccc(-c2ccc(C3CC3)s2)cc1 + [H] (hydrogen atom) | 369.4 |
| C-H | Nc1[c]cc(-c2ccc(C3CC3)s2)cc1 + [H] (hydrogen atom) | 473.2 |
| C-H | Nc1c[c]c(-c2ccc(C3CC3)s2)cc1 + [H] (hydrogen atom) | 470.6 |
| C-H | Nc1ccc(-c2[c]cc(C3CC3)s2)cc1 + [H] (hydrogen atom) | 480.0 |
| C-H | Nc1ccc(-c2c[c]c(C3CC3)s2)cc1 + [H] (hydrogen atom) | 481.7 |
| C-H | Nc1ccc(-c2ccc([C]3CC3)s2)cc1 + [H] (hydrogen atom) | 388.7 |
| C-H | Nc1ccc(-c2ccc(C3[CH]C3)s2)cc1 + [H] (hydrogen atom) | 453.5 |

**Nc1ccc(-c2ccc(OC(F)(F)F)s2)cc1**

| bond | radicals formed | bond dissociation enthalpy (kJ/mol) |
| --- | --- | --- |
| C-N | [NH2] (amino radical) + FC(F)(F)Oc1ccc(-c2cc[c]cc2)s1 | 439.0 |
| C-C | Nc1cc[c]cc1 + FC(F)(F)Oc1cc[c]s1 | 522.6 |
| C-O | Nc1ccc(-c2cc[c]s2)cc1 + [O]C(F)(F)F | 461.0 |
| C-O | Nc1ccc(-c2ccc([O])s2)cc1 + F[C](F)F | 252.7 |
| C-F | Nc1ccc(-c2ccc(O[C](F)F)s2)cc1 + [F] (fluorine atom) | 536.6 |
| N-H | [NH]c1ccc(-c2ccc(OC(F)(F)F)s2)cc1 + [H] (hydrogen atom) | 374.4 |
| C-H | Nc1[c]cc(-c2ccc(OC(F)(F)F)s2)cc1 + [H] (hydrogen atom) | 474.3 |
| C-H | Nc1c[c]c(-c2ccc(OC(F)(F)F)s2)cc1 + [H] (hydrogen atom) | 471.1 |
| C-H | Nc1ccc(-c2[c]cc(OC(F)(F)F)s2)cc1 + [H] (hydrogen atom) | 482.9 |
| C-H | Nc1ccc(-c2c[c]c(OC(F)(F)F)s2)cc1 + [H] (hydrogen atom) | 490.8 |

**Nc1ccc(Cc2ccccc2)s1**

| bond | radicals formed | bond dissociation enthalpy (kJ/mol) |
| --- | --- | --- |
| C-N | [NH2] (amino radical) + [c]1ccc(Cc2ccccc2)s1 | 437.1 |
| C-C | Nc1cc[c]s1 + [CH2]c1ccccc1 (benzyl radical) | 400.1 |
| C-C | [CH2]c1ccc(N)s1 + [c]1ccccc1 (phenyl radical) | 360.6 |
| N-H | [NH]c1ccc(Cc2ccccc2)s1 + [H] (hydrogen atom) | 333.5 |
| C-H | Nc1[c]cc(Cc2ccccc2)s1 + [H] (hydrogen atom) | 484.9 |
| C-H | Nc1c[c]c(Cc2ccccc2)s1 + [H] (hydrogen atom) | 480.6 |
| C-H | Nc1ccc([CH]c2ccccc2)s1 + [H] (hydrogen atom) | 324.6 |
| C-H | Nc1ccc(Cc2[c]cccc2)s1 + [H] (hydrogen atom) | 472.8 |
| C-H | Nc1ccc(Cc2c[c]ccc2)s1 + [H] (hydrogen atom) | 470.2 |
| C-H | Nc1ccc(Cc2cc[c]cc2)s1 + [H] (hydrogen atom) | 472.2 |